# Electron affinities of radicals, computed (isolated molecules, 298.15 K, ±2 kJ/mol)

radical: anion; electron affinity (kJ/mol)
- CC(=O)C1CCCC1C[NH]: CC(=O)C1CCCC1C[NH-]; 115
- CC(=O)[C]1CCCC1C(C)(C)C: CC(=O)[C-]1CCCC1C(C)(C)C; 161
- CC(=O)C1CCC[C]1C(N)=O: CC(=O)C1CCC[C-]1C(N)=O; 169
- CC(=O)[C]1CCCC1CN: CC(=O)[C-]1CCCC1CN; 169
- CC(=O)[C]1CCCC1C(F)(F)F: CC(=O)[C-]1CCCC1C(F)(F)F; 187
- [CH2]C(=O)C1CCCC1C(C)(C)C: [CH2-]C(=O)C1CCCC1C(C)(C)C; 190
- CC(=O)[C]1CCCC1C(=O)OO: CC(=O)[C-]1CCCC1C(=O)OO; 192
- [CH2]C(=O)C1CCCC1CN: [CH2-]C(=O)C1CCCC1CN; 197
- CC(=O)[C]1CCCC1C(N)=O: CC(=O)[C-]1CCCC1C(N)=O; 203
- [CH2]C(=O)C1CCCC1C(F)(F)F: [CH2-]C(=O)C1CCCC1C(F)(F)F; 212
- [CH2]C(=O)C1CCCC1Br: [CH2-]C(=O)C1CCCC1Br; 218
- [CH2]C(=O)C1CCCC1C(=O)OO: [CH2-]C(=O)C1CCCC1C(=O)OO; 220
- CC(=O)C1CCC[C]1C(=O)OO: CC(=O)C1CCC[C-]1C(=O)OO; 229
- [CH2]C(=O)C1CCCC1C(N)=O: [CH2-]C(=O)C1CCCC1C(N)=O; 241
- CC(=O)C1CCCC1C(=O)O[O]: CC(=O)C1CCCC1C(=O)O[O-]; 244
- CC(=O)C1CCCC1C([NH])=O: CC(=O)C1CCCC1C([NH-])=O; 298